Conformers of CN(C)C(=N)Cc1ccc(N)cc1 (calculated, gas phase, atoms numbered as in the SMILES, hydrogens last, machine-learned potential, ±0.4 kJ/mol)

| conformer | shape | ΔE (kJ/mol) |
| --- | --- | --- |
| 1 | C1-N2-C4-N5 151°; N2-C4-C6-C7 -171°; C4-C6-C7-C8 85°; C9-C10-N11-H25 -157° | 0.0 |
| 2 | C1-N2-C4-N5 -8°; N2-C4-C6-C7 -79°; C4-C6-C7-C8 -34°; C9-C10-N11-H25 -156° | 0.7 |
| 3 | C1-N2-C4-N5 -7°; N2-C4-C6-C7 -80°; C4-C6-C7-C8 147°; C9-C10-N11-H25 -27° | 1.0 |
| 4 | C1-N2-C4-N5 -7°; N2-C4-C6-C7 63°; C4-C6-C7-C8 -148°; C9-C10-N11-H25 -157° | 1.2 |